## Conformers, calculated (gas phase, atoms numbered as in the SMILES, hydrogens last, ±0.4 kJ/mol)

### [N-]=[N+]=C[C@H]1CCC[C@H]1Br

| conformer | shape | energy above the lowest (kJ/mol) |
| --- | --- | --- |
| 1 | N2-C3-C4-C5 134° | 0.00 |
| 2 | N2-C3-C4-C5 -29° | 0.59 |
| 3 | N2-C3-C4-C5 -1° | 2.70 |
| 4 | N2-C3-C4-C5 154° | 7.43 |

### [N-]=[N+]=C[C@H]1CCC[C@@H]1Br

| conformer | shape | energy above the lowest (kJ/mol) |
| --- | --- | --- |
| 1 | N2-C3-C4-C5 -17° | 0.00 |
| 2 | N2-C3-C4-C5 -25° | 3.95 |
| 3 | N2-C3-C4-C5 174° | 4.52 |
| 4 | N2-C3-C4-C5 152° | 7.55 |
| 5 | N2-C3-C4-C5 -38° | 7.59 |

### N#Cc1ocnc1CO

| conformer | shape | energy above the lowest (kJ/mol) |
| --- | --- | --- |
| 1 | N6-C7-C8-O9 52°; C7-C8-O9-H13 -52° | 0.00 |
| 2 | N6-C7-C8-O9 -175°; C7-C8-O9-H13 -73° | 4.05 |
| 3 | N6-C7-C8-O9 179°; C7-C8-O9-H13 -180° | 5.87 |

### C/C=C/OCCc1ccccc1

| conformer | shape | energy above the lowest (kJ/mol) |
| --- | --- | --- |
| 1 | C2-C3-O4-C5 1°; C3-O4-C5-C6 -180°; O4-C5-C6-C7 -179°; C5-C6-C7-C8 97° | 0.00 |
| 2 | C2-C3-O4-C5 0°; C3-O4-C5-C6 -179°; O4-C5-C6-C7 68°; C5-C6-C7-C8 90° | 1.55 |
| 3 | C2-C3-O4-C5 -3°; C3-O4-C5-C6 -79°; O4-C5-C6-C7 -179°; C5-C6-C7-C8 -91° | 4.57 |
| 4 | C2-C3-O4-C5 -2°; C3-O4-C5-C6 -78°; O4-C5-C6-C7 -61°; C5-C6-C7-C8 88° | 6.55 |
| 5 | C2-C3-O4-C5 155°; C3-O4-C5-C6 -76°; O4-C5-C6-C7 -178°; C5-C6-C7-C8 -91° | 8.00 |